## Bond dissociation enthalpies, computed (gas phase, 298.15 K, some bonds left out, ±2 kJ/mol)

### C=Cc1cc(C)c[nH]1

bond	radicals formed	bond dissociation enthalpy (kJ/mol)
C-C	vinyl radical, [CH]=C + Cc1c[c][nH]c1	522
C-H	C=Cc1cc(C)[c][nH]1 + hydrogen atom, [H]	500
C-H	C=Cc1[c]c(C)c[nH]1 + hydrogen atom, [H]	499
C-H	[CH]=Cc1cc(C)c[nH]1 + hydrogen atom, [H]	463
C-C	C=Cc1c[c]c[nH]1 + methyl radical, [CH3]	458
C-H	C=[C]c1cc(C)c[nH]1 + hydrogen atom, [H]	434
C-H	[CH2]c1c[nH]c(C=C)c1 + hydrogen atom, [H]	377
N-H	C=CC1=CC(C)=C[N]1 + hydrogen atom, [H]	366

### C=Cc1cc(CNC2CCC(C(N)=O)NC2)co1

bond	radicals formed	bond dissociation enthalpy (kJ/mol)
C-C	vinyl radical, [CH]=C + NC(=O)C1CCC(NCc2c[c]oc2)CN1	528
C-H	C=Cc1[c]c(CNC2CCC(C(N)=O)NC2)co1 + hydrogen atom, [H]	503
C-H	C=Cc1cc(CNC2CCC(C(N)=O)NC2)[c]o1 + hydrogen atom, [H]	501
N-H	C=Cc1cc(CNC2CCC(C([NH])=O)NC2)co1 + hydrogen atom, [H]	478
C-H	[CH]=Cc1cc(CNC2CCC(C(N)=O)NC2)co1 + hydrogen atom, [H]	472
C-H	C=[C]c1cc(CNC2CCC(C(N)=O)NC2)co1 + hydrogen atom, [H]	440
C-C	C=Cc1c[c]co1 + [CH2]NC1CCC(C(N)=O)NC1	430
C-N	C=Cc1cc(CNC2CCC([C]=O)NC2)co1 + amino radical, [NH2]	424
C-H	C=Cc1cc(CNC2C[CH]C(C(N)=O)NC2)co1 + hydrogen atom, [H]	417
C-H	C=Cc1cc(CNC2[CH]CC(C(N)=O)NC2)co1 + hydrogen atom, [H]	416
N-H	C=Cc1cc(C[N]C2CCC(C(N)=O)NC2)co1 + hydrogen atom, [H]	398
N-H	C=Cc1cc(CNC2CCC(C(N)=O)[N]C2)co1 + hydrogen atom, [H]	396
C-H	C=Cc1cc(CNC2[CH]NC(C(N)=O)CC2)co1 + hydrogen atom, [H]	394
C-H	C=Cc1cc(CN[C]2CCC(C(N)=O)NC2)co1 + hydrogen atom, [H]	390
C-N	C=Cc1cc(C[NH])co1 + NC(=O)C1CC[CH]CN1	357
C-H	C=Cc1cc([CH]NC2CCC(C(N)=O)NC2)co1 + hydrogen atom, [H]	348
C-C	C=Cc1cc(CNC2CC[CH]NC2)co1 + N[C]=O	346
C-N	[CH2]c1coc(C=C)c1 + [NH]C1CCC(C(N)=O)NC1	300

### C=Cc1cc(Cl)ncn1

bond	radicals formed	bond dissociation enthalpy (kJ/mol)
C-H	C=Cc1[c]c(Cl)ncn1 + hydrogen atom, [H]	483
C-C	vinyl radical, [CH]=C + Clc1c[c]ncn1	475
C-H	[CH]=Cc1cc(Cl)ncn1 + hydrogen atom, [H]	468
C-H	C=Cc1cc(Cl)n[c]n1 + hydrogen atom, [H]	457
C-H	C=[C]c1cc(Cl)ncn1 + hydrogen atom, [H]	448
C-Cl	C=Cc1c[c]ncn1 + chlorine atom, [Cl]	387